## Calculated proton affinity by substituent (isolated molecules, 298.15 K, machine-learned potential, ±0.6 kcal/mol)

substituent,molecule,product,proton affinity (kcal/mol)
nitro,CSCC(=O)N(C)C[N+](=O)[O-],CSCC(=[OH+])N(C)C[N+](=O)[O-],209.5
cyano,CSCC(=O)N(C)CC#N,CSCC(=[OH+])N(C)CC#N,211.3
fluoro,CSCC(=O)N(C)CF,CSCC(=[OH+])N(C)CF,213.6
chloro,CSCC(=O)N(C)CCl,CSCC(=[OH+])N(C)CCl,214.4
bromo,CSCC(=O)N(C)CBr,CSCC(=[OH+])N(C)CBr,214.4
trifluoromethyl,CSCC(=O)N(C)CC(F)(F)F,CSCC(=[OH+])N(C)CC(F)(F)F,214.8
methylsulfonyl,CSCC(=O)N(C)CS(C)(=O)=O,CSCC(=[OH+])N(C)CS(C)(=O)=O,215.9
hydroxy,CSCC(=O)N(C)CO,CSCC(=[OH+])N(C)CO,216.2
mercapto,CSCC(=O)N(C)CS,CSCC(=[OH+])N(C)CS,217.4
methoxy,COCN(C)C(=O)CSC,COCN(C)C(=[OH+])CSC,218.5
formyl,CSCC(=O)N(C)CC=O,CSCC(=[OH+])N(C)CC=O,218.8
methylthio,CSCC(=O)N(C)CSC,CSCC(=[OH+])N(C)CSC,219.7
carboxy,CSCC(=O)N(C)CC(=O)O,CSCC(=[OH+])N(C)CC(=O)O,220.0
ethynyl,C#CCN(C)C(=O)CSC,C#CCN(C)C(=[OH+])CSC,220.6
methylsulfinyl,CSCC(=O)N(C)CS(C)=O,CSCC(=[OH+])N(C)CS(C)=O,221.4
4-fluorophenyl,CSCC(=O)N(C)Cc1ccc(F)cc1,CSCC(=[OH+])N(C)Cc1ccc(F)cc1,221.6
H,CSCC(=O)N(C)C,CSCC(=[OH+])N(C)C,222.2
methoxycarbonyl,COC(=O)CN(C)C(=O)CSC,COC(=O)CN(C)C(=[OH+])CSC,222.2
carbamoyl,CSCC(=O)N(C)CC(N)=O,CSCC(=[OH+])N(C)CC(N)=O,222.5
amino,CSCC(=O)N(C)CN,CSCC(=[OH+])N(C)CN,222.7
vinyl,C=CCN(C)C(=O)CSC,C=CCN(C)C(=[OH+])CSC,222.8
acetyl,CSCC(=O)N(C)CC(C)=O,CSCC(=[OH+])N(C)CC(C)=O,222.8
acetoxy,CSCC(=O)N(C)COC(C)=O,CSCC(=[OH+])N(C)COC(C)=O,223.2
methyl,CCN(C)C(=O)CSC,CCN(C)C(=[OH+])CSC,223.4
phenyl,CSCC(=O)N(C)Cc1ccccc1,CSCC(=[OH+])N(C)Cc1ccccc1,223.6
isopropyl,CSCC(=O)N(C)CC(C)C,CSCC(=[OH+])N(C)CC(C)C,223.9
cyclopropyl,CSCC(=O)N(C)CC1CC1,CSCC(=[OH+])N(C)CC1CC1,224.2
dimethylamino,CSCC(=O)N(C)CN(C)C,CSCC(=[OH+])N(C)CN(C)C,224.3
tert-butyl,CSCC(=O)N(C)CC(C)(C)C,CSCC(=[OH+])N(C)CC(C)(C)C,224.4
ethyl,CCCN(C)C(=O)CSC,CCCN(C)C(=[OH+])CSC,224.6
hydroxymethyl,CSCC(=O)N(C)CCO,CSCC(=[OH+])N(C)CCO,224.7
allyl,C=CCCN(C)C(=O)CSC,C=CCCN(C)C(=[OH+])CSC,224.9
acetamido,CSCC(=O)N(C)CNC(C)=O,CSCC(=[OH+])N(C)CNC(C)=O,226.4
benzyl,CSCC(=O)N(C)CCc1ccccc1,CSCC(=[OH+])N(C)CCc1ccccc1,227.0